Vibrations (calculated, isolated molecules, harmonic)

C[C@H](CCc1ccccc1)C1CC1, C13H18

Harmonic vibrations (cm^-1): 22, 37, 56, 91, 157, 163, 196, 235, 290, 308, 363, 411, 427, 447, 468, 502, 581, 629, 710, 747, 763, 778, 810, 831, 856, 860, 902, 929, 943, 948, 982, 986, 999, 1003, 1018, 1028, 1048, 1051, 1073, 1082, 1124, 1138, 1152, 1172, 1196, 1199, 1203, 1216, 1225, 1233, 1263, 1314, 1330, 1353, 1355, 1376, 1391, 1410, 1433, 1472, 1483, 1487, 1497, 1503, 1512, 1519, 1533, 1632, 1654, 3010, 3019, 3029, 3042, 3063, 3089, 3101, 3115, 3136, 3137, 3144, 3166, 3170, 3185, 3194, 3207, 3224, 3237
Zero-point energy: 7.524 eV
Entropy at 298.15 K (vibrations below 60 cm^-1 counted as 60): 467.3 J/(mol K)
Rotational constants (GHz): 1.281, 0.458, 0.426

C[C@H](CCc1ccccc1)Cc1ccccc1, C17H20

Harmonic vibrations (cm^-1): 11, 24, 28, 54, 64, 106, 164, 194, 210, 247, 307, 321, 348, 359, 410, 411, 415, 451, 497, 518, 581, 606, 628, 628, 710, 711, 742, 757, 774, 800, 827, 858, 859, 885, 910, 923, 931, 946, 981, 986, 987, 1003, 1004, 1016, 1019, 1023, 1050, 1051, 1076, 1083, 1118, 1122, 1169, 1171, 1172, 1187, 1199, 1199, 1218, 1232, 1234, 1281, 1316, 1327, 1334, 1350, 1354, 1364, 1375, 1393, 1403, 1414, 1483, 1484, 1486, 1492, 1498, 1506, 1512, 1533, 1533, 1631, 1632, 1654, 1654, 3014, 3019, 3025, 3031, 3040, 3066, 3068, 3088, 3099, 3114, 3168, 3168, 3169, 3170, 3184, 3184, 3193, 3193, 3206, 3206
Zero-point energy: 8.799 eV
Entropy at 298.15 K (vibrations below 60 cm^-1 counted as 60): 524.3 J/(mol K)
Rotational constants (GHz): 0.679, 0.320, 0.254